Reaction energies, calculated (gas phase, 298.15 K, from a machine-learned potential, ±0.8 kcal/mol):

{"reaction": "CC(C)CC=Cc1cccc(Br)c1 + hydrogen, [H][H] -> CC(C)CCCc1cccc(Br)c1", "type": "hydrogenation of the C=C bond", "reaction_enthalpy_kcal_per_mol": -25.5, "gibbs_energy_of_reaction_kcal_per_mol": -16.3, "log10_k": 11.9}
{"reaction": "CC(C)CC=Cc1cccc(Br)c1 + hydrogen chloride, Cl -> CC(C)CC=Cc1cccc(Cl)c1 + hydrogen bromide, Br", "type": "exchange of bromine for chlorine", "reaction_enthalpy_kcal_per_mol": 1.1, "gibbs_energy_of_reaction_kcal_per_mol": 1.0, "log10_k": -0.7}
{"reaction": "CC(C)CC=Cc1cccc(C#N)c1 + hydrogen bromide, Br -> CC(C)CC(Br)Cc1cccc(C#N)c1", "type": "addition of hydrogen bromide to the C=C bond", "reaction_enthalpy_kcal_per_mol": -15.2, "gibbs_energy_of_reaction_kcal_per_mol": -3.6, "log10_k": 2.6}
{"reaction": "CC(C)CC=Cc1cccc(C#N)c1 + hydrogen chloride, Cl -> CC(C)CCC(Cl)c1cccc(C#N)c1", "type": "addition of hydrogen chloride to the C=C bond", "reaction_enthalpy_kcal_per_mol": -11.2, "gibbs_energy_of_reaction_kcal_per_mol": 0.2, "log10_k": -0.2}
{"reaction": "CC(C)CC=Cc1cccc(C(C)C)c1 + methane, C -> isobutane, CC(C)C + CC=Cc1cccc(C(C)C)c1", "type": "exchange of groups with methane", "reaction_enthalpy_kcal_per_mol": 2.8, "gibbs_energy_of_reaction_kcal_per_mol": 0.8, "log10_k": -0.6}
{"reaction": "CC(C)CC=Cc1cccc(C(C)C)c1 + water, O -> CC(C)CCC(O)c1cccc(C(C)C)c1", "type": "addition of water to the C=C bond", "reaction_enthalpy_kcal_per_mol": -6.0, "gibbs_energy_of_reaction_kcal_per_mol": 5.7, "log10_k": -4.2}
{"reaction": "CC(C)CC=Cc1cccc(C2CC2)c1 + chlorine, ClCl -> CC(CCl)CC=Cc1cccc(C2CC2)c1 + hydrogen chloride, Cl", "type": "chlorination of a saturated carbon", "reaction_enthalpy_kcal_per_mol": -28.5, "gibbs_energy_of_reaction_kcal_per_mol": -27.5, "log10_k": 20.2}
{"reaction": "CC(C)CC=Cc1cccc(C2CC2)c1 + hydrogen, [H][H] -> CC(C)CCCc1cccc(C2CC2)c1", "type": "hydrogenation of the C=C bond", "reaction_enthalpy_kcal_per_mol": -25.4, "gibbs_energy_of_reaction_kcal_per_mol": -16.2, "log10_k": 11.8}